**Bond dissociation enthalpies (calculated, gas phase, 298.15 K, machine-learned potential, ±2 kJ/mol)**

C#Cc1cccc(C=CCC=O)c1:

bond	radicals formed	bond dissociation enthalpy (kJ/mol)
C-C	[C]#C + O=CCC=Cc1c[c]ccc1	584.4
C-H	[C]#Cc1cccc(C=CCC=O)c1 + hydrogen atom, [H]	548.3
C-C	C#Cc1c[c]ccc1 + [CH]=CCC=O	489.0
C-H	C#Cc1[c]ccc(C=CCC=O)c1 + hydrogen atom, [H]	478.2
C-H	C#Cc1[c]c(C=CCC=O)ccc1 + hydrogen atom, [H]	475.6
C-H	C#Cc1c[c]cc(C=CCC=O)c1 + hydrogen atom, [H]	472.2
C-H	C#Cc1cc[c]c(C=CCC=O)c1 + hydrogen atom, [H]	471.0
C-H	C#Cc1cccc(C=[C]CC=O)c1 + hydrogen atom, [H]	455.7
C-H	C#Cc1cccc([C]=CCC=O)c1 + hydrogen atom, [H]	437.2
C-C	[CH]=Cc1cccc(C#C)c1 + [CH2]C=O	391.8
C-H	C#Cc1cccc(C=CC[C]=O)c1 + hydrogen atom, [H]	372.7
C-H	C#Cc1cccc(C=C[CH]C=O)c1 + hydrogen atom, [H]	317.6
C-C	C#Cc1cccc(C=C[CH2])c1 + formyl radical, [CH]=O	267.9

C#Cc1cccc(C=CCCN)c1:

bond	radicals formed	bond dissociation enthalpy (kJ/mol)
C-C	[C]#C + NCCC=Cc1c[c]ccc1	584.0
C-H	[C]#Cc1cccc(C=CCCN)c1 + hydrogen atom, [H]	546.6
C-C	C#Cc1c[c]ccc1 + [CH]=CCCN	489.5
C-H	C#Cc1[c]ccc(C=CCCN)c1 + hydrogen atom, [H]	478.2
C-H	C#Cc1[c]c(C=CCCN)ccc1 + hydrogen atom, [H]	478.0
C-H	C#Cc1c[c]cc(C=CCCN)c1 + hydrogen atom, [H]	471.7
C-H	C#Cc1cc[c]c(C=CCCN)c1 + hydrogen atom, [H]	469.6
C-H	C#Cc1cccc(C=[C]CCN)c1 + hydrogen atom, [H]	450.8
C-H	C#Cc1cccc([C]=CCCN)c1 + hydrogen atom, [H]	437.3
C-C	[CH]=Cc1cccc(C#C)c1 + [CH2]CN	426.5
N-H	C#Cc1cccc(C=CCC[NH])c1 + hydrogen atom, [H]	418.7
C-H	C#Cc1cccc(C=CC[CH]N)c1 + hydrogen atom, [H]	383.3
C-N	C#Cc1cccc(C=CC[CH2])c1 + amino radical, [NH2]	361.8
C-H	C#Cc1cccc(C=C[CH]CN)c1 + hydrogen atom, [H]	345.0
C-C	C#Cc1cccc(C=C[CH2])c1 + [CH2]N	267.7

C#Cc1cccc(C=CCCO)c1:

bond	radicals formed	bond dissociation enthalpy (kJ/mol)
C-C	[C]#C + OCCC=Cc1c[c]ccc1	584.2
C-H	[C]#Cc1cccc(C=CCCO)c1 + hydrogen atom, [H]	547.6
C-C	C#Cc1c[c]ccc1 + [CH]=CCCO	489.7
C-H	C#Cc1[c]ccc(C=CCCO)c1 + hydrogen atom, [H]	478.4
C-H	C#Cc1cc[c]c(C=CCCO)c1 + hydrogen atom, [H]	474.0
C-H	C#Cc1[c]c(C=CCCO)ccc1 + hydrogen atom, [H]	473.9
C-H	C#Cc1c[c]cc(C=CCCO)c1 + hydrogen atom, [H]	472.4
C-H	C#Cc1cccc(C=[C]CCO)c1 + hydrogen atom, [H]	451.9
O-H	C#Cc1cccc(C=CCC[O])c1 + hydrogen atom, [H]	443.8
C-H	C#Cc1cccc([C]=CCCO)c1 + hydrogen atom, [H]	437.8
C-C	[CH]=Cc1cccc(C#C)c1 + [CH2]CO	428.0
C-O	C#Cc1cccc(C=CC[CH2])c1 + hydroxyl radical, [OH]	399.4
C-H	C#Cc1cccc(C=CC[CH]O)c1 + hydrogen atom, [H]	397.2
C-H	C#Cc1cccc(C=C[CH]CO)c1 + hydrogen atom, [H]	348.9
C-C	C#Cc1cccc(C=C[CH2])c1 + [CH2]O	287.4